Calculated isomers (gas phase, 298.15 K)

C10H14N2O3 (±0.2 kcal/mol):

isomer: enthalpy above the lowest of these (kcal/mol)
- COC(=O)C[C@](C)(c1ncc[nH]1)[C@@H]1CO1: 0.0
- COC(=O)C[C@](C)(c1ncc[nH]1)[C@H]1CO1: 0.6

C19H30N2O3 (±0.3 kcal/mol):

- C=C[C@]12CC[C@H](CC(C)(C)C)C[C@@H]1C[C@H](COc1cnon1)CO2: 0.0
- C=C[C@]12CC[C@H](CC(C)(C)C)C[C@@H]1C[C@@H](COc1cnon1)CO2: 0.5
- C=C[C@]12CC[C@H](CC(C)(C)C)C[C@H]1C[C@H](COc1cnon1)CO2: 3.6
- C=C[C@]12CC[C@@H](CC(C)(C)C)C[C@H]1C[C@@H](COc1cnon1)CO2: 5.0

C9H11F3N2O2 (±0.7 kcal/mol):

- Nc1ccc([C@](N)(O)COC(F)(F)F)cc1: 0.0
- C[C@H](CN)Oc1cnccc1OC(F)(F)F: 24.3
- FC(F)(F)O[C@H]1NCC[C@H]1Nc1ccoc1: 31.0

C6H8N2O2 (±0.5 kcal/mol):

- COC(O)(CC#N)CC#N: 0.0
- N#CC(=O)/C=C/[C@H](O)CN: 12.1
- N#C[C@H](O)/C=C\C(=O)CN: 13.4
- COC(C#N)(CC#N)OC: 20.1

C5H4F5N (±0.5 kcal/mol):

- N#C[C@H](CC(F)(F)F)C(F)F: 0.0
- N#C[C@H](CC(F)F)C(F)(F)F: 0.4
- FC(F)/N=C/C=C/C(F)(F)F: 16.3

C5H8BrF (±0.3 kcal/mol):

- C=CCC[C@H](F)Br: 0.0
- F[C@H](Br)CC1CC1: 6.1

C17H21N5O (±0.3 kcal/mol):

- NC(=O)[C@]12CCCN[C@@]1(CNc1ccc3nnccc3c1)CC2: 0.0
- NC(=O)[C@]12CCCN[C@]1(CNc1ccc3nnccc3c1)CC2: 16.0

C7H12BF4NO2S (±0.3 kcal/mol):

- OB(O)[C@H]1C[C@@H](SCC(F)(F)F)CN[C@H]1F: 0.0
- OB(O)[C@H]1C[C@H](SCC(F)(F)F)CN[C@@H]1F: 0.4
- OB(O)[C@H]1C[C@@H](SCC(F)(F)F)CN[C@@H]1F: 2.4
- OB(O)[C@H]1C[C@H](SCC(F)(F)F)CN[C@H]1F: 2.4